Calculated enthalpies of homolysis of C#CCSCCc1ccccc1 (gas phase, 298.15 K, ±0.5 kcal/mol)

{"bond": "C-S", "radicals_formed": "C#C[CH2] + [S]CCc1ccccc1", "enthalpy_of_homolysis_kcal_per_mol": 62.6}
{"bond": "C-C", "radicals_formed": "C#CCS[CH2] + [CH2]c1ccccc1 (benzyl radical)", "enthalpy_of_homolysis_kcal_per_mol": 72.1}
{"bond": "C-S", "radicals_formed": "C#CC[S] + [CH2]Cc1ccccc1", "enthalpy_of_homolysis_kcal_per_mol": 76.9}
{"bond": "C-H", "radicals_formed": "C#C[CH]SCCc1ccccc1 + [H] (hydrogen atom)", "enthalpy_of_homolysis_kcal_per_mol": 82.6}
{"bond": "C-H", "radicals_formed": "C#CCSC[CH]c1ccccc1 + [H] (hydrogen atom)", "enthalpy_of_homolysis_kcal_per_mol": 87.0}
{"bond": "C-H", "radicals_formed": "C#CCS[CH]Cc1ccccc1 + [H] (hydrogen atom)", "enthalpy_of_homolysis_kcal_per_mol": 95.3}
{"bond": "C-C", "radicals_formed": "C#CCSC[CH2] + [c]1ccccc1 (phenyl radical)", "enthalpy_of_homolysis_kcal_per_mol": 102.6}
{"bond": "C-H", "radicals_formed": "C#CCSCCc1[c]cccc1 + [H] (hydrogen atom)", "enthalpy_of_homolysis_kcal_per_mol": 112.6}
{"bond": "C-H", "radicals_formed": "C#CCSCCc1c[c]ccc1 + [H] (hydrogen atom)", "enthalpy_of_homolysis_kcal_per_mol": 112.6}
{"bond": "C-H", "radicals_formed": "C#CCSCCc1cc[c]cc1 + [H] (hydrogen atom)", "enthalpy_of_homolysis_kcal_per_mol": 112.9}
{"bond": "C-C", "radicals_formed": "[C]#C + [CH2]SCCc1ccccc1", "enthalpy_of_homolysis_kcal_per_mol": 117.2}
{"bond": "C-H", "radicals_formed": "[C]#CCSCCc1ccccc1 + [H] (hydrogen atom)", "enthalpy_of_homolysis_kcal_per_mol": 132.9}